Conformers of CC(C)[C@H]1C[C@@H]2CC[C@@H]21, computed (gas phase, atoms numbered as in the SMILES, hydrogens last, ±0.004 eV)

conformer,shape,relative energy (eV)
1,C1-C2-C4-C5 64°,0.000
2,C1-C2-C4-C5 68°,0.024
3,C1-C2-C4-C5 -51°,0.058
4,C1-C2-C4-C5 -179°,0.076